## Conformers of C(=N/[C@@H]1CC[C@@H]2OCCC[C@H]2C1)/[C@@H]1C[C@H]2NCO[C@@H]2C1 (calculated, gas phase, atoms numbered as in the SMILES, hydrogens last, ±0.4 kJ/mol)

conformer: shape, ΔE (kJ/mol)
1: C1-N2-C3-C4 -152°; N2-C1-C13-C14 -130°; N2 on C3 axial; O7 on C6 equatorial; C10 on C11 equatorial; C5 on C6 equatorial; C12 on C11 equatorial, 0.0
2: C1-N2-C3-C4 -138°; N2-C1-C13-C14 -150°; N2 on C3 axial; O7 on C6 equatorial; C10 on C11 equatorial; C5 on C6 equatorial; C12 on C11 equatorial, 0.2
3: C1-N2-C3-C4 -87°; N2-C1-C13-C14 -121°; N2 on C3 axial; O7 on C6 equatorial; C10 on C11 equatorial; C5 on C6 equatorial; C12 on C11 equatorial, 0.3